Tautomers, calculated (isolated molecules, 298.15 K, machine-learned potential, ±0.016 eV)

| tautomer A | tautomer B | ΔH (A to B) (eV) | ΔG (A to B) (eV) |
| --- | --- | --- | --- |
| COCN(C)C(=O)CF | COCN(C)C(O)=CF | 0.963 | 0.980 |
| COC(C)=NCC=O | COC(C)=NC=CO | 0.009 | 0.012 |
| c1cnc2c(c1)CCN2 | C1=CNC2=NCCC2=C1 | 0.522 | 0.483 |
| Oc1cnc(O)nn1 | O=c1nnc(O)c[nH]1 | 0.494 | 0.473 |
| Oc1cnc(O)nn1 | O=C1CNC(=O)N=N1 | 0.875 | 0.824 |
| Oc1cnc(O)nn1 | O=c1cnc(=O)[nH][nH]1 | 0.250 | 0.221 |
| Oc1cnc(O)nn1 | O=C1CN=C(O)N=N1 | 1.155 | 1.128 |
| Cc1nccc(C=O)n1 | C=C1N=C(C=O)C=CN1 | 0.978 | 0.994 |
| Cc1nccc(C=O)n1 | C=C1N=CC=C(C=O)N1 | 0.944 | 0.965 |
| C#CCCC(=O)N=C | C#CCC=C(O)N=C | 0.515 | 0.544 |